**Computed reaction enthalpies from bond strengths (isolated molecules, 298.15 K, bond dissociation enthalpies in kJ/mol, machine-learned potential, ±2 kJ/mol)**

O=CCOC(=O)OCC1CC1 + chloromethane (CCl) -> methylcyclopropane (CC1CC1) + O=CCOC(=O)OCCl
Broken: C-C in O=CCOC(=O)OCC1CC1 418.8, C-Cl in chloromethane (CCl) 349.7
Formed: C-C in methylcyclopropane (CC1CC1) 412.3, C-Cl in O=CCOC(=O)OCCl 347.2
ΔH = 768.5 - 759.5 = 9.0 kJ/mol

O=CCOC(=O)OCC1CO1 + chloromethane (CCl) -> COC(=O)OCC=O + chloromethyloxirane (ClCC1CO1)
Broken: O-C in O=CCOC(=O)OCC1CO1 366.3, C-Cl in chloromethane (CCl) 349.7
Formed: O-C in COC(=O)OCC=O 373.7, C-Cl in chloromethyloxirane (ClCC1CO1) 340.8
ΔH = 716.0 - 714.5 = 1.5 kJ/mol

C#CCCOC=O + ammonia (N) -> formamide (NC=O) + (2-hydroxyethyl)acetylene (C#CCCO)
Broken: C-O in C#CCCOC=O 415.9, N-H in ammonia (N) 448.6
Formed: C-N in formamide (NC=O) 416.0, O-H in (2-hydroxyethyl)acetylene (C#CCCO) 443.3
ΔH = 864.5 - 859.3 = 5.2 kJ/mol

CC(=O)COC=O + water (O) -> CC(=O)COC(=O)O + hydrogen ([H][H])
Broken: C-H in CC(=O)COC=O 419.6, O-H in water (O) 496.4
Formed: C-O in CC(=O)COC(=O)O 472.0, H-H in hydrogen ([H][H]) 435.4
ΔH = 916.0 - 907.4 = 8.6 kJ/mol

CC(=O)NCOC=O + water (O) -> CC(=O)NO + methyl formate (COC=O)
Broken: N-C in CC(=O)NCOC=O 413.1, O-H in water (O) 496.4
Formed: N-O in CC(=O)NO 294.1, C-H in methyl formate (COC=O) 417.2
ΔH = 909.5 - 711.3 = 198.2 kJ/mol